Computed conformers of O=C(CCl)OC(=O)CCCO (isolated molecules, atoms numbered as in the SMILES, hydrogens last, ±0.4 kJ/mol):

conformer	shape	relative energy (kJ/mol)
1	O1-C2-C3-Cl4 -139°; O1-C2-O5-C6 -141°; C2-O5-C6-O7 20°; O5-C6-C8-C9 173°; C6-C8-C9-C10 -71°	0.00
2	O1-C2-C3-Cl4 140°; O1-C2-O5-C6 139°; C2-O5-C6-O7 -18°; O5-C6-C8-C9 169°; C6-C8-C9-C10 -71°	1.03
3	O1-C2-C3-Cl4 -20°; O1-C2-O5-C6 -156°; C2-O5-C6-O7 18°; O5-C6-C8-C9 54°; C6-C8-C9-C10 67°	2.92
4	O1-C2-C3-Cl4 20°; O1-C2-O5-C6 139°; C2-O5-C6-O7 -12°; O5-C6-C8-C9 -140°; C6-C8-C9-C10 70°	3.00
5	O1-C2-C3-Cl4 -139°; O1-C2-O5-C6 -138°; C2-O5-C6-O7 17°; O5-C6-C8-C9 -49°; C6-C8-C9-C10 -62°	5.44